Bond dissociation enthalpies (calculated, gas phase, 298.15 K, ±0.02 eV)

CC(C)n1ccc(=O)cc1:

bond	radicals formed	bond dissociation enthalpy (eV)
C-N	isopropyl radical, C[CH]C + O=C1C=C[N]C=C1	3.282
C-C	methyl radical, [CH3] + C[CH]n1ccc(=O)cc1	3.589
C-H	C[C](C)n1ccc(=O)cc1 + hydrogen atom, [H]	4.042
C-H	[CH2]C(C)n1ccc(=O)cc1 + hydrogen atom, [H]	4.419
C-H	CC(C)n1[c]cc(=O)cc1 + hydrogen atom, [H]	4.801
C-H	CC(C)n1c[c]c(=O)cc1 + hydrogen atom, [H]	5.008

COCn1ccc(=O)cc1:

bond	radicals formed	bond dissociation enthalpy (eV)
C-N	[CH2]OC + O=C1C=C[N]C=C1	3.300
C-O	methoxy radical, C[O] + [CH2]n1ccc(=O)cc1	3.551
C-O	methyl radical, [CH3] + [O]Cn1ccc(=O)cc1	3.733
C-H	CO[CH]n1ccc(=O)cc1 + hydrogen atom, [H]	4.106
C-H	[CH2]OCn1ccc(=O)cc1 + hydrogen atom, [H]	4.253
C-H	COCn1[c]cc(=O)cc1 + hydrogen atom, [H]	4.878
C-H	COCn1c[c]c(=O)cc1 + hydrogen atom, [H]	5.018

CS(=O)n1ccc(=O)cc1:

bond	radicals formed	bond dissociation enthalpy (eV)
N-S	C[S]=O + O=C1C=C[N]C=C1	1.720
C-S	methyl radical, [CH3] + O=[S]n1ccc(=O)cc1	2.358
C-H	[CH2]S(=O)n1ccc(=O)cc1 + hydrogen atom, [H]	4.459
C-H	CS(=O)n1[c]cc(=O)cc1 + hydrogen atom, [H]	4.865
C-H	CS(=O)n1c[c]c(=O)cc1 + hydrogen atom, [H]	5.017

Cn1ccc(=O)cc1:

bond	radicals formed	bond dissociation enthalpy (eV)
C-N	methyl radical, [CH3] + O=C1C=C[N]C=C1	3.239
C-H	[CH2]n1ccc(=O)cc1 + hydrogen atom, [H]	4.035
C-H	Cn1[c]cc(=O)cc1 + hydrogen atom, [H]	4.836
C-H	Cn1c[c]c(=O)cc1 + hydrogen atom, [H]	5.016

N#Cn1ccc(=O)cc1:

bond	radicals formed	bond dissociation enthalpy (eV)
C-N	[C]#N + O=C1C=C[N]C=C1	4.103
C-H	N#Cn1[c]cc(=O)cc1 + hydrogen atom, [H]	4.955
C-H	N#Cn1c[c]c(=O)cc1 + hydrogen atom, [H]	5.050

NC(=O)n1ccc(=O)cc1:

bond	radicals formed	bond dissociation enthalpy (eV)
C-N	N[C]=O + O=C1C=C[N]C=C1	3.378
C-N	amino radical, [NH2] + O=[C]n1ccc(=O)cc1	4.294
C-H	NC(=O)n1[c]cc(=O)cc1 + hydrogen atom, [H]	4.716
N-H	[NH]C(=O)n1ccc(=O)cc1 + hydrogen atom, [H]	4.741
C-H	NC(=O)n1c[c]c(=O)cc1 + hydrogen atom, [H]	5.025

O=c1cc[nH]cc1:

bond	radicals formed	bond dissociation enthalpy (eV)
N-H	O=C1C=C[N]C=C1 + hydrogen atom, [H]	3.951
C-H	O=c1c[c][nH]cc1 + hydrogen atom, [H]	4.853
C-H	O=c1[c]c[nH]cc1 + hydrogen atom, [H]	5.025

O=c1ccn(-c2ccc(C(F)(F)F)cc2)cc1:

bond	radicals formed	bond dissociation enthalpy (eV)
C-N	O=C1C=C[N]C=C1 + FC(F)(F)c1cc[c]cc1	3.874
C-C	O=c1ccn(-c2cc[c]cc2)cc1 + F[C](F)F	4.783
C-H	O=c1c[c]n(-c2ccc(C(F)(F)F)cc2)cc1 + hydrogen atom, [H]	4.843
C-H	O=c1ccn(-c2[c]cc(C(F)(F)F)cc2)cc1 + hydrogen atom, [H]	4.940
C-H	O=c1ccn(-c2c[c]c(C(F)(F)F)cc2)cc1 + hydrogen atom, [H]	4.971
C-H	O=c1[c]cn(-c2ccc(C(F)(F)F)cc2)cc1 + hydrogen atom, [H]	5.025
C-F	O=c1ccn(-c2ccc([C](F)F)cc2)cc1 + fluorine atom, [F]	5.139